Conformers of COCOC(=O)c1cc(C(C)C)c2c(F)ncnc2c1C (calculated, gas phase, atoms numbered as in the SMILES, hydrogens last, machine-learned potential, ±0.004 eV)

conformer: shape, energy above the lowest (eV)
- 1: C1-O2-C3-O4 -76°; O2-C3-O4-C5 102°; C3-O4-C5-O6 3°; O4-C5-C7-C8 32°; C8-C9-C10-C11 -23°, 0.000
- 2: C1-O2-C3-O4 -74°; O2-C3-O4-C5 103°; C3-O4-C5-O6 -2°; O4-C5-C7-C8 151°; C8-C9-C10-C11 -22°, 0.031
- 3: C1-O2-C3-O4 -70°; O2-C3-O4-C5 -178°; C3-O4-C5-O6 1°; O4-C5-C7-C8 -149°; C8-C9-C10-C11 -101°, 0.032
- 4: C1-O2-C3-O4 -70°; O2-C3-O4-C5 -178°; C3-O4-C5-O6 1°; O4-C5-C7-C8 -147°; C8-C9-C10-C11 -22°, 0.032
- 5: C1-O2-C3-O4 -70°; O2-C3-O4-C5 -179°; C3-O4-C5-O6 -1°; O4-C5-C7-C8 147°; C8-C9-C10-C11 -19°, 0.037